Proton affinities (computed, isolated molecules, 298.15 K, from a machine-learned potential, ±3 kJ/mol)

Cc1cccc(NCc2ccccc2)c1:

ion formed: atom | proton affinity (kJ/mol)
Cc1cccc([NH2+]Cc2ccccc2)c1: N | 941

ClCNc1cccc(-c2ccccc2)c1:

ClC[NH2+]c1cccc(-c2ccccc2)c1: N | 877